Computed conformers (isolated molecules, atoms numbered as in the SMILES, hydrogens last, ±0.4 kJ/mol)

**NC[C@H]1CCN(CO)C(=O)C1**

| conformer | shape | energy above the lowest (kJ/mol) |
| --- | --- | --- |
| 1 | H12-N1-C2-C3 -77°; N1-C2-C3-C4 63°; C5-N6-C7-O8 -91°; N6-C7-O8-H23 -69°; hydrogen bond O8-H···O10 2.25 Å | 0.0 |
| 2 | H12-N1-C2-C3 62°; N1-C2-C3-C4 178°; C5-N6-C7-O8 -90°; N6-C7-O8-H23 -70°; hydrogen bond O8-H···O10 2.26 Å | 0.6 |
| 3 | H12-N1-C2-C3 -80°; N1-C2-C3-C4 -61°; C5-N6-C7-O8 107°; N6-C7-O8-H23 67°; hydrogen bond O8-H···O10 2.21 Å | 3.3 |
| 4 | H12-N1-C2-C3 -164°; N1-C2-C3-C4 -180°; C5-N6-C7-O8 -94°; N6-C7-O8-H23 -70° | 11.3 |
| 5 | H12-N1-C2-C3 -172°; N1-C2-C3-C4 61°; C5-N6-C7-O8 -91°; N6-C7-O8-H23 -70° | 11.7 |

**C[C@H](CC=O)CC(C)(C)C**

| conformer | shape | energy above the lowest (kJ/mol) |
| --- | --- | --- |
| 1 | C1-C2-C3-C4 73°; C2-C3-C4-O5 7°; C1-C2-C6-C7 -142°; C2-C6-C7-C8 -56° | 0.0 |
| 2 | C1-C2-C3-C4 69°; C2-C3-C4-O5 9°; C1-C2-C6-C7 -97°; C2-C6-C7-C8 176° | 1.8 |
| 3 | C1-C2-C3-C4 66°; C2-C3-C4-O5 -123°; C1-C2-C6-C7 -62°; C2-C6-C7-C8 -162° | 5.2 |
| 4 | C1-C2-C3-C4 -62°; C2-C3-C4-O5 -2°; C1-C2-C6-C7 -135°; C2-C6-C7-C8 65° | 5.8 |
| 5 | C1-C2-C3-C4 66°; C2-C3-C4-O5 12°; C1-C2-C6-C7 -172°; C2-C6-C7-C8 157° | 6.0 |